# Calculated reaction energies (isolated molecules, 298.15 K, ±3 kJ/mol)

reaction: heat of reaction (kJ/mol), Gibbs energy of reaction (kJ/mol)
O=C(CCO)C(=O)Cc1ccco1 + O[N+](=O)[O-] → O=C(CCO)C(=O)Cc1cc([N+](=O)[O-])co1 + O: -113, -106
O=C(CCO)C(=O)Cc1ccco1 + ClCl → O=C(CCO)C(=O)Cc1cc(Cl)co1 + Cl: -108, -105
O=C(CCO)C(=O)Cc1ccco1 + [H][H] → O=C(Cc1ccco1)C(O)CCO: -80, -42
O=C(CCO)C(=O)Cc1ccco1 + NO → O=C(CCO)C(Cc1ccco1)=NO + O: -51, -42
O=C(CCO)C(=O)Cc1ccco1 + O → O=C(Cc1ccco1)C(O)(O)CCO: -33, 17
O=C(CCO)C(=O)Cc1ccco1 + C → CC(=O)Cc1ccco1 + O=CCCO: 15, 4
O=C(CCO)C(=O)Cc1ccco1 → C=CC(=O)C(=O)Cc1ccco1 + O: 42, -6
O=C(CCO)C(=O)Cc1ccco1 → O=CCC(=O)C(=O)Cc1ccco1 + [H][H]: 83, 45
CC(C)C1CC1N(C)C + [H][H] → CC(C)C(C)CN(C)C: -134, -99
CC(C)C1CC1N(C)C + ClCl → CC(C)C1C(Cl)C1N(C)C + Cl: -119, -117
CC(C)C1CC1N(C)C + C → CC + CCC1CC1N(C)C: 20, 15
CC(C)C1CC1N(C)C + [H][H] → CC(C)CC(C)N(C)C: -136, -102
CC(C)C1CC1N(C)C + C → CC1CC1N(C)C + CCC: 22, 14
CC(C)C1CC1N(C)C + ClCl → CC(C)C1CC1N(C)CCl + Cl: -146, -144